Computed conformers (isolated molecules, atoms numbered as in the SMILES, hydrogens last, ±0.004 eV)

CC#CCC(=S)c1ccc(C)cc1:

conformer,shape,energy above the lowest (eV)
1,C3-C4-C5-S6 115°; C4-C5-C7-C8 -4°,0.000
2,C3-C4-C5-S6 118°; C4-C5-C7-C8 -9°,0.000
3,C3-C4-C5-S6 117°; C4-C5-C7-C8 173°,0.001
4,C3-C4-C5-S6 -115°; C4-C5-C7-C8 7°,0.001
5,C3-C4-C5-S6 115°; C4-C5-C7-C8 -5°,0.001

N#CC[C@@H]1C(=O)N[C@@H]1C(N)=O:

conformer,shape,energy above the lowest (eV)
1,C2-C3-C4-C5 176°; N7-C8-C9-N10 174°; C8-C9-N10-H17 15°,0.000
2,C2-C3-C4-C5 44°; N7-C8-C9-N10 9°; C8-C9-N10-H17 -169°,0.014
3,C2-C3-C4-C5 -77°; N7-C8-C9-N10 -3°; C8-C9-N10-H17 -177°,0.091

N#CC[C@@H]1C(=O)N[C@H]1C(N)=O:

conformer,shape,energy above the lowest (eV)
1,C2-C3-C4-C5 163°; N7-C8-C9-N10 176°; C8-C9-N10-H17 -178°,0.000
2,C2-C3-C4-C5 53°; N7-C8-C9-N10 5°; C8-C9-N10-H17 2°,0.036
3,C2-C3-C4-C5 175°; N7-C8-C9-N10 17°; C8-C9-N10-H17 177°,0.126
4,C2-C3-C4-C5 -79°; N7-C8-C9-N10 8°; C8-C9-N10-H17 3°,0.128

CC(=O)Nc1cc(C[C@@H]2CNCS[C@@H]2C(=O)O)cc2ncncc12:

conformer,shape,energy above the lowest (eV)
1,C1-C2-N4-C5 177°; C2-N4-C5-C6 12°; C6-C7-C8-C9 -70°; C7-C8-C9-C10 -63°; S13-C14-C15-O16 -86°; C8 on C9 equatorial; C15 on C14 axial,0.000
2,C1-C2-N4-C5 179°; C2-N4-C5-C6 -65°; C6-C7-C8-C9 91°; C7-C8-C9-C10 40°; S13-C14-C15-O16 115°; C8 on C9 equatorial; C15 on C14 axial; hydrogen bond O17-H···O3 1.75 Å,0.038
3,C1-C2-N4-C5 -180°; C2-N4-C5-C6 -6°; C6-C7-C8-C9 -73°; C7-C8-C9-C10 -76°; S13-C14-C15-O16 -2°; C8 on C9 axial; C15 on C14 equatorial,0.081
4,C1-C2-N4-C5 179°; C2-N4-C5-C6 -11°; C6-C7-C8-C9 101°; C7-C8-C9-C10 -58°; S13-C14-C15-O16 -147°; C8 on C9 axial; C15 on C14 equatorial,0.088
5,C1-C2-N4-C5 -179°; C2-N4-C5-C6 24°; C6-C7-C8-C9 -60°; C7-C8-C9-C10 -53°; S13-C14-C15-O16 -145°; C8 on C9 axial; C15 on C14 equatorial,0.093